Proton affinities, calculated (gas phase, 298.15 K, ±0.6 kcal/mol):

**C#CCCC(=O)OC(=O)CC#N**

ion formed                atom  proton affinity (kcal/mol)
C#CCCC(=[OH+])OC(=O)CC#N  O     190.1
C#CCCC(=O)OC(=[OH+])CC#N  O     187.6
C#CCCC(=O)OC(=O)CC#[NH+]  N     186.9

**C#CCCC(=O)OC(=O)CCC(C)=O**

ion formed                    atom  proton affinity (kcal/mol)
C#CCCC(=[OH+])OC(=O)CCC(C)=O  O     210.6
C#CCCC(=O)OC(=[OH+])CCC(C)=O  O     209.5

**C#CCCC(=O)OC(=O)CCCl**

ion formed                atom  proton affinity (kcal/mol)
C#CCCC(=[OH+])OC(=O)CCCl  O     199.7
C#CCCC(=O)OC(=[OH+])CCCl  O     199.6

**C#CCCC(=O)OC(=O)Cc1ccncc1**

ion formed                     atom  proton affinity (kcal/mol)
C#CCCC(=O)OC(=O)Cc1cc[nH+]cc1  N     227.3
C#CCCC(=[OH+])OC(=O)Cc1ccncc1  O     199.8
C#CCCC(=O)OC(=[OH+])Cc1ccncc1  O     199.3